**Calculated conformers (isolated molecules, atoms numbered as in the SMILES, hydrogens last, from a machine-learned potential, ±0.4 kJ/mol)**

**C=CC[C@H](Cl)CNC(C)=O**

| conformer | shape | energy above the lowest (kJ/mol) |
| --- | --- | --- |
| 1 | C1-C2-C3-C4 108°; C2-C3-C4-Cl5 -174°; C3-C4-C6-N7 60°; C4-C6-N7-C8 -104°; C6-N7-C8-C9 179° | 0.0 |
| 2 | C1-C2-C3-C4 118°; C2-C3-C4-Cl5 64°; C3-C4-C6-N7 -173°; C4-C6-N7-C8 76°; C6-N7-C8-C9 -174° | 2.8 |
| 3 | C1-C2-C3-C4 8°; C2-C3-C4-Cl5 -168°; C3-C4-C6-N7 -175°; C4-C6-N7-C8 74°; C6-N7-C8-C9 -172° | 2.8 |
| 4 | C1-C2-C3-C4 -117°; C2-C3-C4-Cl5 -63°; C3-C4-C6-N7 -176°; C4-C6-N7-C8 77°; C6-N7-C8-C9 -172° | 3.2 |
| 5 | C1-C2-C3-C4 122°; C2-C3-C4-Cl5 69°; C3-C4-C6-N7 -55°; C4-C6-N7-C8 -74°; C6-N7-C8-C9 177° | 5.5 |

**C=CC[C@H](Cl)S(C)(=O)=O**

| conformer | shape | energy above the lowest (kJ/mol) |
| --- | --- | --- |
| 1 | C1-C2-C3-C4 -115°; C2-C3-C4-Cl5 -65°; C3-C4-S6-C7 178° | 0.0 |
| 2 | C1-C2-C3-C4 -115°; C2-C3-C4-Cl5 -65°; C3-C4-S6-C7 67° | 3.5 |
| 3 | C1-C2-C3-C4 118°; C2-C3-C4-Cl5 57°; C3-C4-S6-C7 79° | 3.7 |
| 4 | C1-C2-C3-C4 120°; C2-C3-C4-Cl5 -67°; C3-C4-S6-C7 67° | 4.1 |
| 5 | C1-C2-C3-C4 114°; C2-C3-C4-Cl5 -165°; C3-C4-S6-C7 175° | 4.4 |

**C=CC[C@H](Cl)[S@](C)=O**

| conformer | shape | energy above the lowest (kJ/mol) |
| --- | --- | --- |
| 1 | C1-C2-C3-C4 -114°; C2-C3-C4-Cl5 -71°; C3-C4-S6-C7 58° | 0.0 |
| 2 | C1-C2-C3-C4 -113°; C2-C3-C4-Cl5 -173°; C3-C4-S6-C7 171° | 3.3 |
| 3 | C1-C2-C3-C4 2°; C2-C3-C4-Cl5 -76°; C3-C4-S6-C7 58° | 3.4 |
| 4 | C1-C2-C3-C4 -115°; C2-C3-C4-Cl5 -64°; C3-C4-S6-C7 176° | 3.4 |
| 5 | C1-C2-C3-C4 110°; C2-C3-C4-Cl5 -175°; C3-C4-S6-C7 173° | 4.1 |